**Bond strengths (calculated, gas phase, 298.15 K, ±0.019 eV)**

C=CCSCO:

{"bond": "C-C", "radicals_formed": "[CH]=C + [CH2]SCO", "bond_dissociation_enthalpy_ev": 4.137}
{"bond": "C-S", "radicals_formed": "[CH2]C=C + OC[S]", "bond_dissociation_enthalpy_ev": 2.653}
{"bond": "C-S", "radicals_formed": "C=CC[S] + [CH2]O", "bond_dissociation_enthalpy_ev": 3.204}
{"bond": "C-O", "radicals_formed": "[CH2]SCC=C + [OH]", "bond_dissociation_enthalpy_ev": 3.856}
{"bond": "C-H", "radicals_formed": "[CH]=CCSCO + [H]", "bond_dissociation_enthalpy_ev": 4.848}
{"bond": "C-H", "radicals_formed": "C=[C]CSCO + [H]", "bond_dissociation_enthalpy_ev": 4.695}
{"bond": "C-H", "radicals_formed": "C=C[CH]SCO + [H]", "bond_dissociation_enthalpy_ev": 3.751}
{"bond": "C-H", "radicals_formed": "C=CCS[CH]O + [H]", "bond_dissociation_enthalpy_ev": 4.021}
{"bond": "O-H", "radicals_formed": "C=CCSC[O] + [H]", "bond_dissociation_enthalpy_ev": 4.545}

C=CCSCS:

{"bond": "C-C", "radicals_formed": "[CH]=C + [CH2]SCS", "bond_dissociation_enthalpy_ev": 4.146}
{"bond": "C-S", "radicals_formed": "[CH2]C=C + [S]CS", "bond_dissociation_enthalpy_ev": 2.669}
{"bond": "C-S", "radicals_formed": "C=CC[S] + [CH2]S", "bond_dissociation_enthalpy_ev": 3.017}
{"bond": "C-S", "radicals_formed": "[CH2]SCC=C + [SH]", "bond_dissociation_enthalpy_ev": 2.962}
{"bond": "C-H", "radicals_formed": "[CH]=CCSCS + [H]", "bond_dissociation_enthalpy_ev": 4.849}
{"bond": "C-H", "radicals_formed": "C=[C]CSCS + [H]", "bond_dissociation_enthalpy_ev": 4.739}
{"bond": "C-H", "radicals_formed": "C=C[CH]SCS + [H]", "bond_dissociation_enthalpy_ev": 3.648}
{"bond": "C-H", "radicals_formed": "C=CCS[CH]S + [H]", "bond_dissociation_enthalpy_ev": 3.998}
{"bond": "S-H", "radicals_formed": "C=CCSC[S] + [H]", "bond_dissociation_enthalpy_ev": 3.764}

CC#CCSCBr:

{"bond": "C-C", "radicals_formed": "[CH3] + [C]#CCSCBr", "bond_dissociation_enthalpy_ev": 5.474}
{"bond": "C-C", "radicals_formed": "[C]#CC + [CH2]SCBr", "bond_dissociation_enthalpy_ev": 5.109}
{"bond": "C-S", "radicals_formed": "[CH2]C#CC + [S]CBr", "bond_dissociation_enthalpy_ev": 2.771}
{"bond": "C-S", "radicals_formed": "CC#CC[S] + [CH2]Br", "bond_dissociation_enthalpy_ev": 3.247}
{"bond": "C-Br", "radicals_formed": "[CH2]SCC#CC + [Br]", "bond_dissociation_enthalpy_ev": 2.770}
{"bond": "C-H", "radicals_formed": "[CH2]C#CCSCBr + [H]", "bond_dissociation_enthalpy_ev": 3.942}
{"bond": "C-H", "radicals_formed": "CC#C[CH]SCBr + [H]", "bond_dissociation_enthalpy_ev": 3.659}
{"bond": "C-H", "radicals_formed": "CC#CCS[CH]Br + [H]", "bond_dissociation_enthalpy_ev": 4.097}

CC#CCSCC:

{"bond": "C-C", "radicals_formed": "[CH3] + [C]#CCSCC", "bond_dissociation_enthalpy_ev": 5.446}
{"bond": "C-C", "radicals_formed": "[C]#CC + [CH2]SCC", "bond_dissociation_enthalpy_ev": 5.024}
{"bond": "C-S", "radicals_formed": "[CH2]C#CC + CC[S]", "bond_dissociation_enthalpy_ev": 2.665}
{"bond": "C-S", "radicals_formed": "CC#CC[S] + [CH2]C", "bond_dissociation_enthalpy_ev": 3.242}
{"bond": "C-C", "radicals_formed": "[CH2]SCC#CC + [CH3]", "bond_dissociation_enthalpy_ev": 3.605}
{"bond": "C-H", "radicals_formed": "[CH2]C#CCSCC + [H]", "bond_dissociation_enthalpy_ev": 3.931}
{"bond": "C-H", "radicals_formed": "CC#C[CH]SCC + [H]", "bond_dissociation_enthalpy_ev": 3.571}
{"bond": "C-H", "radicals_formed": "CC#CCS[CH]C + [H]", "bond_dissociation_enthalpy_ev": 4.060}
{"bond": "C-H", "radicals_formed": "[CH2]CSCC#CC + [H]", "bond_dissociation_enthalpy_ev": 4.352}